Relaxed molecules: calculated positions (bohr); atoms in no particular order

Positions:
H1 -3.184 1.882 2.709
C2 0.926 0.671 -4.049
H3 -3.297 -3.884 3.908
H4 0.030 1.986 1.699
H5 2.115 -3.002 5.685
C6 2.663 2.433 -5.391
C7 1.511 -2.149 3.912
H8 2.985 -0.857 3.281
C9 5.116 2.619 -4.866
H10 -4.517 -1.242 5.572
H11 -3.664 -0.813 -3.356
H12 0.164 -0.742 -5.362
H13 5.963 1.492 -3.383
H14 1.294 -3.649 2.499
H15 6.339 3.884 -5.901
N16 -0.810 -0.744 4.334
C17 -2.992 0.571 -1.979
H18 -2.256 -3.221 7.026
C19 -1.527 0.742 2.222
O20 -2.167 -0.823 0.095
C21 -2.828 -2.371 5.242
O22 -1.109 2.102 -3.033
H23 -4.508 1.869 -1.447
H24 1.930 -0.334 -2.550
H25 1.827 3.581 -6.865

Bonds of each atom but hydrogen, with their lengths:
C2: C6 2.815, H12 2.074, O22 2.687, H24 2.065
C6: C2 2.815, C9 2.515, H25 2.047
C7: H5 2.058, H8 2.059, H14 2.072, N16 2.746
C9: C6 2.515, H13 2.046, H15 2.041
N16: C7 2.746, C19 2.680, C21 2.747
C17: H11 2.065, O20 2.632, O22 2.646, H23 2.065
C19: H1 2.069, H4 2.060, N16 2.680, O20 2.717
O20: C17 2.632, C19 2.717
C21: H3 2.071, H10 2.058, N16 2.747, H18 2.057
O22: C2 2.687, C17 2.646

Double bond: C6=C9

SMILES: C=CCOCOCN(C)C

Atoms in the order of the SMILES: C9, C6, C2, O22, C17, O20, C19, N16, C7, C21

Positions:
H1 -0.670 -4.239 -2.145
H2 -3.980 -4.798 -2.243
H3 -1.439 2.050 -4.269
H4 3.610 2.158 5.357
H5 3.336 -0.029 0.008
C6 -2.533 -3.429 -1.752
C7 4.214 1.182 3.664
H8 0.752 -0.109 -2.976
O9 -2.963 -1.266 -3.253
C10 2.671 0.957 1.671
H11 -2.654 -2.996 0.262
C12 0.119 1.981 1.656
C13 -1.158 0.654 -2.780
C14 -1.548 1.864 -0.252
H15 -3.402 2.690 0.024
H16 6.098 0.401 3.647
H17 -0.455 2.928 3.381

Bonds of each atom but hydrogen, with their lengths:
C6: H1 2.069, H2 2.052, O9 2.668, H11 2.064
C7: H4 2.045, C10 2.531, H16 2.040
O9: C6 2.668, C13 2.677
C10: H5 2.045, C7 2.531, C12 2.750
C12: C10 2.750, C14 2.536, H17 2.050
C13: H3 2.060, H8 2.066, O9 2.677, C14 2.830
C14: C12 2.536, C13 2.830, H15 2.048

Double bonds: C7=C10, C12=C14

C12=C14 Z: C10 and C13 on the same side

SMILES: C=C/C=C\COC

Atoms in the order of the SMILES: C7, C10, C12, C14, C13, O9, C6

Positions:
H1 3.765 -3.054 -5.701
C2 0.104 -4.534 -2.163
C3 -0.332 3.315 3.083
O4 1.292 3.191 7.289
H5 2.283 -0.261 -4.636
H6 -1.006 -0.554 4.190
H7 -2.380 -3.440 -8.044
C8 0.248 4.409 5.654
H9 0.251 7.813 7.829
H10 -2.605 7.200 6.178
C11 0.207 0.515 2.909
C12 2.020 -1.958 -5.767
H13 -2.298 3.728 2.606
H14 1.657 -1.408 -7.713
C15 0.210 -3.257 0.033
H16 -3.700 -5.200 -5.327
H17 0.777 4.352 1.683
H18 0.032 8.297 4.498
C19 -2.176 -4.095 -6.120
H20 0.183 -7.721 -3.765
O21 0.270 -7.092 -2.062
C22 -0.143 -3.480 -4.755
H23 2.133 0.110 3.533
C24 -0.549 7.110 6.077
H25 0.479 -4.340 1.746
C26 -0.114 -0.519 0.261
O27 -0.604 0.869 -1.517

Bonds of each atom but hydrogen, with their lengths:
C2: C15 2.543, O21 2.565, C22 2.809
C3: C8 2.854, C11 2.857, H13 2.065, H17 2.065
O4: C8 2.291
C8: C3 2.854, O4 2.291, C24 2.848
C11: C3 2.857, H6 2.063, H23 2.065, C26 2.861
C12: H1 2.062, H5 2.056, H14 2.055, C22 2.832
C15: C2 2.543, H25 2.044, C26 2.767
C19: H7 2.043, H16 2.043, C22 2.525
O21: C2 2.565, H20 1.818
C22: C2 2.809, C12 2.832, C19 2.525
C24: C8 2.848, H9 2.050, H10 2.060, H18 2.059
C26: C11 2.861, C15 2.767, O27 2.308
O27: C26 2.308

Double bonds: C2=C15, O4=C8, C19=C22, C26=O27

C2=C15 E: O21 and C26 on opposite sides

SMILES: C=C(C)/C(O)=C\C(=O)CCC(C)=O

Atoms in the order of the SMILES: C19, C22, C12, C2, O21, C15, C26, O27, C11, C3, C8, C24, O4